Geometry, computed (isolated molecules, Å, at the energy minimum)

22
C6H11ClO4
H 2.5611 2.3786 1.6568
C 1.5784 1.9530 1.8354
C -0.4597 -0.2117 -1.4723
H -2.5411 -0.3048 -1.9828
C 1.4656 0.5785 1.2362
O -1.9424 -0.2721 0.9457
H 2.1388 -0.0970 1.7793
H 0.4443 0.2057 1.3235
O 0.4605 -1.0762 -0.8243
H -0.4743 0.7632 -0.9832
C -1.8146 -0.8675 -1.3934
H -1.7848 -1.8774 -1.7989
O -3.3557 -1.8019 0.1272
C 1.7600 -0.5631 -0.7919
H 1.3784 1.9159 2.9022
H -0.1654 -0.0746 -2.5177
H -3.6513 -1.7562 1.0452
C -2.3364 -0.9258 0.0168
H 2.3594 -1.3343 -0.3022
Cl 0.3902 3.0767 1.1214
O 1.8596 0.6569 -0.1222
H 2.1294 -0.3659 -1.8009

Structure: O=C(O)CCOCOCCCl